Reaction enthalpies from bond strengths (computed, gas phase, 298.15 K, bond dissociation enthalpies in kcal/mol, ±0.6 kcal/mol)

CC(C)(C)c1ncccc1C(N)=O + S → CS + CC(C)c1ncccc1C(N)=O
Broken: C-C in CC(C)(C)c1ncccc1C(N)=O 74.9, S-H in S 90.9
Formed: C-S in CS 74.4, C-H in CC(C)c1ncccc1C(N)=O 88.8
ΔH = 165.8 - 163.2 = 2.6 kcal/mol